## Bonds broken and formed (calculated, gas phase, 298.15 K, bond dissociation enthalpies in kJ/mol, machine-learned potential, ±2 kJ/mol)

Nc1ccc(C2C=CC2)cc1 + chlorine (ClCl) -> Nc1ccc(C2C=CC2)c(Cl)c1 + hydrogen chloride (Cl): ΔH -127 kJ/mol
  broken: C-H in Nc1ccc(C2C=CC2)cc1 471, Cl-Cl in chlorine (ClCl) 242
  formed: C-Cl in Nc1ccc(C2C=CC2)c(Cl)c1 409, H-Cl in hydrogen chloride (Cl) 431

O=C1C(Cl)CCC1Oc1ccccc1 + chlorine (ClCl) -> O=C1C(Cl)CCC1Oc1ccccc1Cl + hydrogen chloride (Cl): ΔH -118 kJ/mol
  broken: C-H in O=C1C(Cl)CCC1Oc1ccccc1 472, Cl-Cl in chlorine (ClCl) 242
  formed: C-Cl in O=C1C(Cl)CCC1Oc1ccccc1Cl 401, H-Cl in hydrogen chloride (Cl) 431